Bond lengths and angles (computed, gas phase, atoms numbered as in the SMILES, hydrogens last):

**CN(C)c1oc(N)cc1C(C)(C)C**

| bond | length (Å) |
| --- | --- |
| C1-N2 | 1.459 |
| N2-C3 | 1.459 |
| N2-C4 | 1.391 |
| C4:O5 | 1.398 |
| O5:C6 | 1.347 |
| C6-N7 | 1.390 |
| C6:C8 | 1.357 |
| C8:C9 | 1.444 |
| C9-C10 | 1.512 |
| C10-C11 | 1.531 |
| C10-C12 | 1.527 |
| C10-C13 | 1.531 |
| C9:C4 | 1.356 |

| angle | value (degrees) |
| --- | --- |
| C1-N2-C3 | 111.7 |
| C1-N2-C4 | 113.4 |
| C3-N2-C4 | 113.4 |
| N2-C4-O5 | 117.3 |
| N2-C4-C9 | 132.8 |
| O5-C4-C9 | 109.9 |
| C4-O5-C6 | 106.5 |
| O5-C6-N7 | 115.1 |
| O5-C6-C8 | 111.3 |
| N7-C6-C8 | 133.5 |
| C6-C8-C9 | 106.3 |
| C8-C9-C10 | 127.3 |
| C8-C9-C4 | 106.0 |
| C10-C9-C4 | 126.6 |

**COC1=C[C@@H]2C=CC[C@H]1C2**

| bond | length (Å) |
| --- | --- |
| C1-O2 | 1.416 |
| O2-C3 | 1.349 |
| C3=C4 | 1.341 |
| C4-C5 | 1.524 |
| C5-C6 | 1.516 |
| C6=C7 | 1.337 |
| C7-C8 | 1.509 |
| C8-C9 | 1.539 |
| C9-C10 | 1.532 |
| C9-C3 | 1.508 |
| C10-C5 | 1.538 |

| angle | value (degrees) |
| --- | --- |
| C1-O2-C3 | 114.2 |
| O2-C3-C4 | 130.8 |
| O2-C3-C9 | 117.6 |
| C4-C3-C9 | 111.4 |
| C3-C4-C5 | 107.3 |
| C4-C5-C6 | 108.8 |
| C4-C5-C10 | 100.9 |
| C6-C5-C10 | 107.3 |
| C5-C6-C7 | 119.6 |
| C6-C7-C8 | 122.5 |
| C7-C8-C9 | 112.2 |
| C8-C9-C10 | 108.6 |
| C8-C9-C3 | 109.9 |
| C10-C9-C3 | 100.0 |

**CC(C)[C@@H]1C=C1CN**

| bond | length (Å) |
| --- | --- |
| C1-C2 | 1.524 |
| C2-C3 | 1.525 |
| C2-C4 | 1.515 |
| C4-C5 | 1.506 |
| C5=C6 | 1.298 |
| C6-C7 | 1.482 |
| C7-N8 | 1.456 |
| C6-C4 | 1.504 |

| angle | value (degrees) |
| --- | --- |
| C1-C2-C3 | 110.8 |
| C1-C2-C4 | 110.7 |
| C3-C2-C4 | 110.5 |
| C2-C4-C5 | 122.0 |
| C2-C4-C6 | 121.7 |
| C5-C4-C6 | 51.1 |
| C4-C5-C6 | 64.4 |
| C5-C6-C7 | 149.8 |
| C5-C6-C4 | 64.5 |
| C7-C6-C4 | 145.6 |
| C6-C7-N8 | 115.7 |

**CC(=O)CN[C@@H](S)C(=O)O**

| bond | length (Å) |
| --- | --- |
| C1-C2 | 1.501 |
| C2=O3 | 1.211 |
| C2-C4 | 1.522 |
| C4-N5 | 1.447 |
| N5-C6 | 1.434 |
| C6-S7 | 1.852 |
| C6-C8 | 1.511 |
| C8=O9 | 1.199 |
| C8-O10 | 1.348 |

| angle | value (degrees) |
| --- | --- |
| C1-C2-O3 | 122.9 |
| C1-C2-C4 | 116.5 |
| O3-C2-C4 | 120.5 |
| C2-C4-N5 | 113.3 |
| C4-N5-C6 | 114.3 |
| N5-C6-S7 | 117.5 |
| N5-C6-C8 | 110.3 |
| S7-C6-C8 | 108.1 |
| C6-C8-O9 | 125.0 |
| C6-C8-O10 | 111.4 |
| O9-C8-O10 | 123.6 |

**C=C[C@@H](OC/C=C/OC(C)=O)c1ccc(N)cc1**

| bond | length (Å) |
| --- | --- |
| C1=C2 | 1.331 |
| C2-C3 | 1.499 |
| C3-O4 | 1.421 |
| O4-C5 | 1.423 |
| C5-C6 | 1.497 |
| C6=C7 | 1.327 |
| C7-O8 | 1.381 |
| O8-C9 | 1.361 |
| C9-C10 | 1.495 |
| C9=O11 | 1.201 |
| C3-C12 | 1.512 |
| C12:C13 | 1.395 |
| C13:C14 | 1.384 |
| C14:C15 | 1.399 |
| C15-N16 | 1.401 |
| C15:C17 | 1.393 |
| C17:C18 | 1.391 |
| C18:C12 | 1.388 |

| angle | value (degrees) |
| --- | --- |
| C1-C2-C3 | 125.0 |
| C2-C3-O4 | 108.2 |
| C2-C3-C12 | 111.7 |
| O4-C3-C12 | 112.1 |
| C3-O4-C5 | 114.8 |
| O4-C5-C6 | 112.9 |
| C5-C6-C7 | 122.1 |
| C6-C7-O8 | 120.0 |
| C7-O8-C9 | 116.9 |
| O8-C9-C10 | 110.3 |
| O8-C9-O11 | 123.8 |
| C10-C9-O11 | 125.9 |
| C3-C12-C13 | 120.1 |
| C3-C12-C18 | 121.1 |

**C=C[C@@H](OC/C=C\OC(C)=O)c1ccc(N)cc1**

| bond | length (Å) |
| --- | --- |
| C1=C2 | 1.331 |
| C2-C3 | 1.502 |
| C3-O4 | 1.429 |
| O4-C5 | 1.424 |
| C5-C6 | 1.496 |
| C6=C7 | 1.329 |
| C7-O8 | 1.382 |
| O8-C9 | 1.362 |
| C9-C10 | 1.495 |
| C9=O11 | 1.201 |
| C3-C12 | 1.506 |
| C12:C13 | 1.390 |
| C13:C14 | 1.390 |
| C14:C15 | 1.394 |
| C15-N16 | 1.399 |
| C15:C17 | 1.398 |
| C17:C18 | 1.387 |
| C18:C12 | 1.395 |

| angle | value (degrees) |
| --- | --- |
| C1-C2-C3 | 125.5 |
| C2-C3-O4 | 105.0 |
| C2-C3-C12 | 114.5 |
| O4-C3-C12 | 112.9 |
| C3-O4-C5 | 114.3 |
| O4-C5-C6 | 112.7 |
| C5-C6-C7 | 124.4 |
| C6-C7-O8 | 120.3 |
| C7-O8-C9 | 116.5 |
| O8-C9-C10 | 110.3 |
| O8-C9-O11 | 123.2 |
| C10-C9-O11 | 126.5 |
| C3-C12-C13 | 120.6 |
| C3-C12-C18 | 121.0 |